## Bond lengths and angles of Sc1cncnc1, computed (gas phase, atoms numbered as in the SMILES, hydrogens last)

| bond | length (Å) |
| --- | --- |
| S1-C2 | 1.759 |
| C2:C3 | 1.392 |
| C3:N4 | 1.331 |
| N4:C5 | 1.333 |
| C5:N6 | 1.332 |
| N6:C7 | 1.332 |
| C7:C2 | 1.393 |

| angle | value (degrees) |
| --- | --- |
| S1-C2-C3 | 124.0 |
| S1-C2-C7 | 119.8 |
| C3-C2-C7 | 116.2 |
| C2-C3-N4 | 122.3 |
| C3-N4-C5 | 116.3 |
| N4-C5-N6 | 126.7 |
| C5-N6-C7 | 116.2 |
| N6-C7-C2 | 122.3 |